Vibrations (calculated, gas phase, harmonic)

O=C(O)OCC(=O)n1nnc(Cl)n1, C4H3ClN4O4:

Frequencies (harmonic, cm-1): 29, 51, 71, 96, 130, 139, 252, 290, 305, 337, 378, 500, 535, 539, 551, 582, 680, 688, 740, 795, 826, 921, 974, 1025, 1046, 1094, 1170, 1210, 1231, 1236, 1308, 1347, 1366, 1415, 1443, 1467, 1483, 1830, 1865, 3100, 3160, 3819
Zero-point energy: 251 kJ/mol
Entropy at 298.15 K (vibrations below 60 cm^-1 counted as 60): 450.6 J/(mol K)
Rotational constants (GHz): 2.696, 0.283, 0.273

COC(=O)c1cccc2ccc(S)cc12, C12H10O2S:

Frequencies (harmonic, cm-1): 33, 68, 111, 120, 161, 173, 185, 194, 224, 281, 310, 340, 369, 400, 412, 478, 505, 527, 568, 642, 644, 672, 763, 766, 791, 812, 849, 860, 868, 911, 938, 949, 977, 980, 995, 1067, 1094, 1127, 1165, 1173, 1186, 1209, 1224, 1244, 1281, 1311, 1356, 1403, 1406, 1474, 1476, 1485, 1496, 1508, 1540, 1618, 1634, 1662, 1767, 2715, 3065, 3147, 3176, 3179, 3179, 3195, 3204, 3226, 3239
Zero-point energy: 497 kJ/mol
Entropy at 298.15 K (vibrations below 60 cm^-1 counted as 60): 478.7 J/(mol K)
Rotational constants (GHz): 0.783, 0.394, 0.264

OC[C@@]1(/C=N/c2cnno2)CCN(CCC(F)F)CN1, C11H17F2N5O2:

Frequencies (harmonic, cm-1): 23, 25, 29, 48, 66, 79, 99, 109, 116, 144, 184, 216, 232, 254, 272, 299, 308, 338, 390, 397, 435, 445, 466, 470, 497, 540, 562, 566, 593, 663, 682, 689, 713, 722, 748, 779, 825, 826, 843, 906, 913, 966, 975, 976, 995, 1007, 1024, 1043, 1056, 1082, 1089, 1103, 1106, 1113, 1118, 1143, 1152, 1178, 1204, 1226, 1247, 1260, 1264, 1281, 1287, 1308, 1320, 1350, 1355, 1364, 1378, 1383, 1389, 1401, 1410, 1421, 1423, 1444, 1447, 1481, 1485, 1492, 1498, 1506, 1516, 1529, 1621, 1682, 2979, 3027, 3036, 3045, 3052, 3062, 3074, 3082, 3093, 3110, 3111, 3116, 3118, 3135, 3305, 3543, 3864
Zero-point energy: 786 kJ/mol
Entropy at 298.15 K (vibrations below 60 cm^-1 counted as 60): 595.8 J/(mol K)
Rotational constants (GHz): 0.552, 0.142, 0.122

OC[C@@]1(/C=N\c2cnno2)CCN(CCC(F)F)CN1, C11H17F2N5O2:

Frequencies (harmonic, cm-1): 22, 28, 45, 64, 72, 88, 103, 106, 131, 157, 175, 196, 198, 275, 284, 314, 315, 355, 366, 419, 436, 461, 469, 510, 516, 526, 569, 585, 621, 631, 647, 670, 688, 735, 781, 803, 809, 822, 838, 919, 932, 954, 966, 970, 1000, 1018, 1035, 1061, 1069, 1100, 1112, 1116, 1119, 1140, 1144, 1160, 1169, 1184, 1203, 1230, 1251, 1252, 1269, 1278, 1313, 1323, 1334, 1353, 1356, 1368, 1384, 1393, 1401, 1416, 1418, 1435, 1444, 1451, 1457, 1480, 1488, 1503, 1508, 1516, 1525, 1531, 1577, 1750, 2933, 2949, 2962, 3027, 3034, 3053, 3068, 3083, 3086, 3086, 3099, 3101, 3101, 3128, 3307, 3517, 3719
Zero-point energy: 786 kJ/mol
Entropy at 298.15 K (vibrations below 60 cm^-1 counted as 60): 590.4 J/(mol K)
Rotational constants (GHz): 0.688, 0.139, 0.129

COc1ccc2nc(C(C)=O)[nH]c2c1, C10H10N2O2:

Frequencies (harmonic, cm-1): 52, 70, 95, 108, 120, 189, 220, 256, 272, 320, 357, 376, 442, 478, 504, 540, 556, 575, 623, 640, 661, 716, 767, 776, 822, 833, 856, 961, 967, 970, 1005, 1048, 1072, 1130, 1136, 1183, 1196, 1231, 1255, 1273, 1300, 1356, 1385, 1399, 1464, 1468, 1474, 1480, 1486, 1506, 1517, 1537, 1562, 1626, 1677, 1737, 3020, 3058, 3088, 3131, 3160, 3173, 3203, 3217, 3225, 3658
Zero-point energy: 494 kJ/mol
Entropy at 298.15 K (vibrations below 60 cm^-1 counted as 60): 460.9 J/(mol K)
Rotational constants (GHz): 2.060, 0.350, 0.301

COC(=O)CNC(=O)NCCc1ccccc1, C12H16N2O3:

Frequencies (harmonic, cm-1): 15, 25, 32, 45, 71, 81, 98, 128, 148, 158, 174, 235, 259, 285, 323, 355, 375, 413, 432, 475, 501, 536, 572, 588, 597, 629, 680, 714, 746, 767, 781, 799, 862, 874, 917, 932, 970, 989, 1006, 1008, 1019, 1027, 1034, 1050, 1074, 1110, 1117, 1172, 1186, 1199, 1208, 1214, 1220, 1233, 1235, 1253, 1272, 1298, 1332, 1361, 1369, 1390, 1410, 1480, 1482, 1487, 1495, 1498, 1498, 1509, 1520, 1533, 1566, 1631, 1654, 1751, 1795, 3049, 3050, 3066, 3070, 3097, 3104, 3134, 3153, 3167, 3168, 3185, 3187, 3194, 3207, 3597, 3604
Zero-point energy: 720 kJ/mol
Entropy at 298.15 K (vibrations below 60 cm^-1 counted as 60): 559.3 J/(mol K)
Rotational constants (GHz): 0.881, 0.193, 0.167